Conformers, computed (gas phase, atoms numbered as in the SMILES, hydrogens last, from a machine-learned potential, ±0.4 kJ/mol)

**CO[C@H]1C[C@H](/N=C\c2cccc3nccnc23)S1**

conformer	shape	energy above the lowest (kJ/mol)
1	C1-O2-C3-C4 -174°; C4-C5-N6-C7 -139°; N6-C7-C8-C9 -50°	0.00
2	C1-O2-C3-C4 -173°; C4-C5-N6-C7 -144°; N6-C7-C8-C9 125°	1.38
3	C1-O2-C3-C4 -175°; C4-C5-N6-C7 154°; N6-C7-C8-C9 44°	3.72
4	C1-O2-C3-C4 -176°; C4-C5-N6-C7 155°; N6-C7-C8-C9 47°	4.54

**CO[C@H]1C[C@@H](/N=C/c2cccc3nccnc23)S1**

conformer	shape	energy above the lowest (kJ/mol)
1	C1-O2-C3-C4 -175°; C4-C5-N6-C7 115°; N6-C7-C8-C9 0°	0.00
2	C1-O2-C3-C4 -53°; C4-C5-N6-C7 118°; N6-C7-C8-C9 0°	5.86
3	C1-O2-C3-C4 -174°; C4-C5-N6-C7 -142°; N6-C7-C8-C9 2°	8.41
4	C1-O2-C3-C4 -174°; C4-C5-N6-C7 -139°; N6-C7-C8-C9 7°	8.65
5	C1-O2-C3-C4 -54°; C4-C5-N6-C7 -139°; N6-C7-C8-C9 7°	11.46

**CO[C@H]1C[C@@H](/N=C\c2cccc3nccnc23)S1**

conformer	shape	energy above the lowest (kJ/mol)
1	C1-O2-C3-C4 -176°; C4-C5-N6-C7 -154°; N6-C7-C8-C9 -44°	0.00
2	C1-O2-C3-C4 -49°; C4-C5-N6-C7 -154°; N6-C7-C8-C9 -44°	3.43
3	C1-O2-C3-C4 -50°; C4-C5-N6-C7 -154°; N6-C7-C8-C9 -47°	3.59